A relaxed molecule, calculated positions (Å). Atoms in the order of the SMILES, hydrogens last

**C=CC/C=C/N(C)C[Si](C)(C)C**

C1: at (3.973, 2.067, 1.043)
C2: at (3.318, 0.909, 1.116)
C3: at (3.194, -0.070, -0.015)
C4: at (1.765, -0.241, -0.443)
C5: at (1.099, -1.398, -0.290)
N6: at (-0.240, -1.645, -0.537)
C7: at (-0.554, -2.997, -0.957)
C8: at (-0.999, -0.596, -1.219)
Si9: at (-1.892, 0.539, 0.002)
C10: at (-2.719, 1.904, -0.973)
C11: at (-0.746, 1.263, 1.283)
C12: at (-3.178, -0.513, 0.857)
H13: at (4.487, 2.361, 0.137)
H14: at (4.015, 2.747, 1.883)
H15: at (2.801, 0.644, 2.034)
H16: at (3.807, 0.279, -0.849)
H17: at (3.592, -1.040, 0.295)
H18: at (1.265, 0.640, -0.820)
H19: at (1.627, -2.259, 0.107)
H20: at (-1.616, -3.186, -0.815)
H21: at (-0.305, -3.176, -2.010)
H22: at (0.002, -3.705, -0.344)
H23: at (-0.369, -0.062, -1.941)
H24: at (-1.782, -1.081, -1.811)
H25: at (-3.406, 1.503, -1.719)
H26: at (-3.292, 2.558, -0.314)
H27: at (-1.984, 2.521, -1.491)
H28: at (-0.181, 0.477, 1.783)
H29: at (-1.327, 1.798, 2.037)
H30: at (-0.029, 1.961, 0.852)
H31: at (-2.703, -1.351, 1.369)
H32: at (-3.730, 0.063, 1.601)
H33: at (-3.900, -0.918, 0.146)